Conformers (computed, gas phase, atoms numbered as in the SMILES, hydrogens last, ±0.4 kJ/mol)

NC[C@H](N)CCC(=O)O:

| conformer | shape | energy above the lowest (kJ/mol) |
| --- | --- | --- |
| 1 | H10-N1-C2-C3 80°; N1-C2-C3-N4 60°; C2-C3-N4-H15 72°; C2-C3-C5-C6 -171°; C3-C5-C6-C7 73° | 0.0 |
| 2 | H10-N1-C2-C3 -73°; N1-C2-C3-N4 -64°; C2-C3-N4-H15 48°; C2-C3-C5-C6 59°; C3-C5-C6-C7 168° | 2.1 |
| 3 | H10-N1-C2-C3 -164°; N1-C2-C3-N4 57°; C2-C3-N4-H15 -52°; C2-C3-C5-C6 178°; C3-C5-C6-C7 -82° | 3.6 |
| 4 | H10-N1-C2-C3 165°; N1-C2-C3-N4 -61°; C2-C3-N4-H15 46°; C2-C3-C5-C6 -179°; C3-C5-C6-C7 175° | 5.4 |
| 5 | H10-N1-C2-C3 -58°; N1-C2-C3-N4 -58°; C2-C3-N4-H15 62°; C2-C3-C5-C6 -172°; C3-C5-C6-C7 -177° | 6.2 |

NC[C@H](N)CCCO:

| conformer | shape | energy above the lowest (kJ/mol) |
| --- | --- | --- |
| 1 | H9-N1-C2-C3 -168°; N1-C2-C3-N4 -174°; C2-C3-N4-H14 68°; C2-C3-C5-C6 -123°; C3-C5-C6-C7 65°; hydrogen bond O8-H···N1 2.01 Å | 0.0 |
| 2 | H9-N1-C2-C3 168°; N1-C2-C3-N4 -58°; C2-C3-N4-H14 44°; C2-C3-C5-C6 179°; C3-C5-C6-C7 57° | 2.5 |
| 3 | H9-N1-C2-C3 -74°; N1-C2-C3-N4 -57°; C2-C3-N4-H14 46°; C2-C3-C5-C6 -170°; C3-C5-C6-C7 -174° | 5.5 |
| 4 | H9-N1-C2-C3 167°; N1-C2-C3-N4 -55°; C2-C3-N4-H14 -81°; C2-C3-C5-C6 -167°; C3-C5-C6-C7 -67° | 5.9 |
| 5 | H9-N1-C2-C3 -69°; N1-C2-C3-N4 -59°; C2-C3-N4-H14 -73°; C2-C3-C5-C6 -175°; C3-C5-C6-C7 179° | 6.1 |

NC[C@H](N)Cc1ccccc1:

| conformer | shape | energy above the lowest (kJ/mol) |
| --- | --- | --- |
| 1 | H12-N1-C2-C3 -163°; N1-C2-C3-N4 -54°; C2-C3-N4-H17 -172°; C2-C3-C5-C6 -177°; C3-C5-C6-C7 78° | 0.0 |
| 2 | H12-N1-C2-C3 67°; N1-C2-C3-N4 -59°; C2-C3-N4-H17 -176°; C2-C3-C5-C6 -176°; C3-C5-C6-C7 80° | 2.0 |

NC[C@H](O)CC=O:

| conformer | shape | energy above the lowest (kJ/mol) |
| --- | --- | --- |
| 1 | H8-N1-C2-C3 -180°; N1-C2-C3-O4 62°; C2-C3-O4-H13 177°; C2-C3-C5-C6 178°; C3-C5-C6-O7 -7°; hydrogen bond O4-H···O7 2.08 Å | 0.0 |
| 2 | H8-N1-C2-C3 53°; N1-C2-C3-O4 -60°; C2-C3-O4-H13 173°; C2-C3-C5-C6 179°; C3-C5-C6-O7 -4°; hydrogen bond O4-H···O7 2.14 Å | 2.5 |
| 3 | H8-N1-C2-C3 -81°; N1-C2-C3-O4 -53°; C2-C3-O4-H13 39°; C2-C3-C5-C6 -178°; C3-C5-C6-O7 123°; hydrogen bond O4-H···N1 2.17 Å | 5.0 |
| 4 | H8-N1-C2-C3 162°; N1-C2-C3-O4 -54°; C2-C3-O4-H13 39°; C2-C3-C5-C6 62°; C3-C5-C6-O7 -114°; hydrogen bond O4-H···N1 2.17 Å | 5.5 |
| 5 | H8-N1-C2-C3 156°; N1-C2-C3-O4 -179°; C2-C3-O4-H13 174°; C2-C3-C5-C6 178°; C3-C5-C6-O7 -5°; hydrogen bond O4-H···O7 2.12 Å | 7.8 |

NC[C@H](S)Cc1cccs1:

| conformer | shape | energy above the lowest (kJ/mol) |
| --- | --- | --- |
| 1 | H11-N1-C2-C3 88°; N1-C2-C3-S4 67°; C2-C3-S4-H16 -50°; C2-C3-C5-C6 -54°; C3-C5-C6-C7 114° | 0.0 |
| 2 | H11-N1-C2-C3 -65°; N1-C2-C3-S4 -60°; C2-C3-S4-H16 -66°; C2-C3-C5-C6 -63°; C3-C5-C6-C7 111° | 1.9 |
| 3 | H11-N1-C2-C3 -170°; N1-C2-C3-S4 -175°; C2-C3-S4-H16 -66°; C2-C3-C5-C6 57°; C3-C5-C6-C7 -88° | 2.0 |
| 4 | H11-N1-C2-C3 61°; N1-C2-C3-S4 -63°; C2-C3-S4-H16 -178°; C2-C3-C5-C6 -177°; C3-C5-C6-C7 -106° | 2.6 |
| 5 | H11-N1-C2-C3 -69°; N1-C2-C3-S4 -174°; C2-C3-S4-H16 -62°; C2-C3-C5-C6 60°; C3-C5-C6-C7 87° | 4.0 |